Relaxed molecules, calculated positions (Å). Atoms in the order of the SMILES, hydrogens last

atom x y z
N1 5.115 3.209 -1.643
C2 4.178 2.594 -1.346
C3 3.038 1.836 -0.976
C4 1.787 2.308 -0.679
C5 0.884 1.269 -0.344
C6 1.458 0.026 -0.389
C7 0.829 -1.310 -0.097
C8 -0.624 -1.185 0.273
C9 -0.995 -0.913 1.589
C10 -2.334 -0.760 1.929
C11 -3.318 -0.879 0.953
C12 -2.957 -1.151 -0.361
C13 -1.616 -1.301 -0.698
S14 3.112 0.119 -0.847
H15 1.538 3.358 -0.701
H16 -0.150 1.426 -0.078
H17 1.376 -1.793 0.716
H18 0.931 -1.955 -0.972
H19 -0.230 -0.821 2.349
H20 -2.609 -0.553 2.953
H21 -4.360 -0.765 1.217
H22 -3.717 -1.248 -1.123
H23 -1.336 -1.510 -1.723

Bonds of each atom but hydrogen, with their lengths:
N1: C2 1.159
C2: N1 1.159, C3 1.418
C3: C2 1.418, C4 1.370, S14 1.723
C4: C3 1.370, C5 1.417, H15 1.079
C5: C4 1.417, C6 1.370, H16 1.079
C6: C5 1.370, C7 1.505, S14 1.719
C7: C6 1.505, C8 1.505, H17 1.092, H18 1.092
C8: C7 1.505, C9 1.394, C13 1.393
C9: C8 1.394, C10 1.390, H19 1.082
C10: C9 1.390, C11 1.391, H20 1.080
C11: C10 1.391, C12 1.390, H21 1.081
C12: C11 1.390, C13 1.391, H22 1.081
C13: C8 1.393, C12 1.391, H23 1.083
S14: C3 1.723, C6 1.719

Triple bond: N1#C2
Aromatic bonds: C3:C4, C3:S14, C4:C5, C5:C6, C6:S14, C8:C9, C8:C13, C9:C10, C10:C11, C11:C12, C12:C13

SMILES: N#Cc1ccc(Cc2ccccc2)s1

atom x y z
O1 -3.253 2.474 0.074
C2 -2.495 1.554 -0.090
C3 -1.362 1.106 0.811
C4 -0.774 -0.148 0.155
C5 0.717 -0.069 -0.113
C6 1.465 -1.320 -0.618
C7 2.654 -0.907 0.278
C8 1.671 -0.044 1.102
C9 -1.556 -0.304 -1.141
O10 -1.397 -1.137 -1.998
N11 -2.506 0.702 -1.182
H12 -0.635 1.918 0.869
H13 -1.749 0.942 1.814
H14 -0.974 -1.040 0.755
H15 0.926 0.783 -0.768
H16 0.985 -2.226 -0.247
H17 1.622 -1.420 -1.688
H18 3.363 -0.284 -0.266
H19 3.196 -1.691 0.799
H20 2.012 0.920 1.470
H21 1.249 -0.616 1.930
H22 -3.159 0.804 -1.943

Bonds of each atom but hydrogen, with their lengths:
O1: C2 1.203
C2: O1 1.203, C3 1.515, N11 1.385
C3: C2 1.515, C4 1.533, H12 1.091, H13 1.088
C4: C3 1.533, C5 1.517, C9 1.522, H14 1.093
C5: C4 1.517, C6 1.543, C8 1.545, H15 1.095
C6: C5 1.543, C7 1.545, H16 1.090, H17 1.086
C7: C6 1.545, C8 1.546, H18 1.089, H19 1.086
C8: C5 1.545, C7 1.546, H20 1.087, H21 1.091
C9: C4 1.522, O10 1.206, N11 1.384
O10: C9 1.206
N11: C2 1.385, C9 1.384, H22 1.008

Double bonds: O1=C2, C9=O10

SMILES: O=C1C[C@H](C2CCC2)C(=O)N1

atom x y z
C1 -0.335 -1.192 -3.771
C2 0.229 -1.373 -2.722
C3 0.885 -1.602 -1.434
C4 -0.120 -1.830 -0.328
C5 -0.161 -1.098 0.754
C6 -0.214 -0.334 1.815
C7 -1.054 0.915 1.885
O8 -0.275 2.070 2.125
C9 0.507 2.431 1.006
H10 -0.826 -1.029 -4.697
H11 1.514 -0.749 -1.184
H12 1.538 -2.473 -1.521
H13 -0.827 -2.639 -0.460
H14 0.372 -0.583 2.693
H15 -1.629 1.023 0.961
H16 -1.745 0.851 2.724
H17 -0.125 2.617 0.133
H18 1.232 1.653 0.754
H19 1.035 3.342 1.270

Bonds of each atom but hydrogen, with their lengths:
C1: C2 1.205, H10 1.061
C2: C1 1.205, C3 1.463
C3: C2 1.463, C4 1.512, H11 1.089, H12 1.092
C4: C3 1.512, C5 1.307, H13 1.082
C5: C4 1.307, C6 1.309
C6: C5 1.309, C7 1.507, H14 1.085
C7: C6 1.507, O8 1.414, H15 1.094, H16 1.089
O8: C7 1.414, C9 1.412
C9: O8 1.412, H17 1.094, H18 1.093, H19 1.086

Double bonds: C4=C5, C5=C6
Triple bond: C1#C2

SMILES: C#CCC=C=CCOC

atom x y z
C1 -1.956 -2.384 -1.242
C2 -1.387 -1.678 -2.215
C3 -0.203 -0.775 -2.042
O4 0.166 -0.774 -0.665
C5 1.350 -0.158 -0.405
C6 1.792 0.122 0.828
C7 1.151 -0.109 2.121
C8 -0.125 -0.669 2.275
C9 -0.663 -0.860 3.542
C10 0.051 -0.499 4.679
C11 1.316 0.063 4.540
C12 1.856 0.254 3.276
C13 -0.474 0.614 -2.541
C14 0.184 1.279 -3.537
C15 -0.324 2.590 -3.755
C16 -1.353 2.887 -2.909
S17 -1.716 1.586 -1.857
H18 -2.812 -3.010 -1.446
H19 -1.578 -2.353 -0.231
H20 -1.775 -1.717 -3.226
H21 0.634 -1.166 -2.634
H22 1.949 0.092 -1.272
H23 2.769 0.585 0.859
H24 -0.693 -0.946 1.401
H25 -1.649 -1.293 3.639
H26 -0.374 -0.652 5.661
H27 1.878 0.354 5.416
H28 2.840 0.694 3.174
H29 1.001 0.842 -4.092
H30 0.060 3.277 -4.492
H31 -1.914 3.804 -2.844

Bonds of each atom but hydrogen, with their lengths:
C1: C2 1.330, H18 1.080, H19 1.080
C2: C1 1.330, C3 1.499, H20 1.084
C3: C2 1.499, O4 1.426, C13 1.501, H21 1.097
O4: C3 1.426, C5 1.360
C5: O4 1.360, C6 1.339, H22 1.083
C6: C5 1.339, C7 1.462, H23 1.082
C7: C6 1.462, C8 1.402, C12 1.401
C8: C7 1.402, C9 1.390, H24 1.079
C9: C8 1.390, C10 1.390, H25 1.081
C10: C9 1.390, C11 1.391, H26 1.081
C11: C10 1.391, C12 1.388, H27 1.081
C12: C7 1.401, C11 1.388, H28 1.083
C13: C3 1.501, C14 1.366, S17 1.719
C14: C13 1.366, C15 1.423, H29 1.080
C15: C14 1.423, C16 1.365, H30 1.078
C16: C15 1.365, S17 1.712, H31 1.077
S17: C13 1.719, C16 1.712

Double bonds: C1=C2, C5=C6
Aromatic bonds: C7:C8, C7:C12, C8:C9, C9:C10, C10:C11, C11:C12, C13:C14, C13:S17, C14:C15, C15:C16, C16:S17

SMILES: C=C[C@H](O/C=C\c1ccccc1)c1cccs1